# Computed bonds broken and formed (isolated molecules, 298.15 K, bond dissociation enthalpies in kJ/mol, ±2 kJ/mol)

Brc1ccccn1 (2-bromopyridine) + CCl (chloromethane) -> C (methane) + Clc1cccc(Br)n1: ΔH -24.1 kJ/mol
  broken: H-C in Brc1ccccn1 (2-bromopyridine) 453.4, C-Cl in CCl (chloromethane) 349.7
  formed: H-C in C (methane) 438.0, C-Cl in Clc1cccc(Br)n1 389.2